## Isomers of C8H12FNO, calculated (isolated molecules, 298.15 K, from a machine-learned potential, ±0.2 kcal/mol)

{"isomer": "C=C[C@@H](F)N/C=C/CC(C)=O", "delta_h_relative_to_the_lowest_isomer_listed_kcal_per_mol": 2.6}
{"isomer": "C=C[C@@H](F)N/C=C\\CC(C)=O", "delta_h_relative_to_the_lowest_isomer_listed_kcal_per_mol": 0.0}